# Conformers (computed, gas phase, atoms numbered as in the SMILES, hydrogens last, ±0.004 eV)

## N#CC[C@@H](N)Cc1ccccc1

conformer: shape | energy above the lowest (eV)
1: C2-C3-C4-N5 62°; C3-C4-N5-H16 178°; C3-C4-C6-C7 179°; C4-C6-C7-C8 -78° | 0.000
2: C2-C3-C4-N5 -62°; C3-C4-N5-H16 -57°; C3-C4-C6-C7 56°; C4-C6-C7-C8 74° | 0.002
3: C2-C3-C4-N5 176°; C3-C4-N5-H16 174°; C3-C4-C6-C7 176°; C4-C6-C7-C8 99° | 0.012
4: C2-C3-C4-N5 178°; C3-C4-N5-H16 -58°; C3-C4-C6-C7 -61°; C4-C6-C7-C8 93° | 0.019
5: C2-C3-C4-N5 61°; C3-C4-N5-H16 180°; C3-C4-C6-C7 62°; C4-C6-C7-C8 71° | 0.020

## COC(=O)[C@@H]1CC[C@H](C2CC2)C1

1: C1-O2-C3-O4 1°; O2-C3-C5-C6 -162°; C7-C8-C9-C10 87° | 0.000
2: C1-O2-C3-O4 1°; O2-C3-C5-C6 -165°; C7-C8-C9-C10 155° | 0.002
3: C1-O2-C3-O4 -1°; O2-C3-C5-C6 -76°; C7-C8-C9-C10 154° | 0.010
4: C1-O2-C3-O4 0°; O2-C3-C5-C6 51°; C7-C8-C9-C10 155° | 0.033
5: C1-O2-C3-O4 1°; O2-C3-C5-C6 -163°; C7-C8-C9-C10 27° | 0.042

## Nc1ccc(COC=O)cc1

1: H12-N1-C2-C3 26°; C4-C5-C6-O7 97°; C5-C6-O7-C8 -85°; C6-O7-C8-O9 -2° | 0.000
2: H12-N1-C2-C3 -156°; C4-C5-C6-O7 89°; C5-C6-O7-C8 177°; C6-O7-C8-O9 0° | 0.026
3: H12-N1-C2-C3 -156°; C4-C5-C6-O7 -90°; C5-C6-O7-C8 -180°; C6-O7-C8-O9 0° | 0.027
4: H12-N1-C2-C3 -158°; C4-C5-C6-O7 44°; C5-C6-O7-C8 74°; C6-O7-C8-O9 -176° | 0.209
5: H12-N1-C2-C3 -157°; C4-C5-C6-O7 111°; C5-C6-O7-C8 -77°; C6-O7-C8-O9 176° | 0.210

## NCCC(=O)/N=C/C1CC1

1: H11-N1-C2-C3 171°; N1-C2-C3-C4 67°; C2-C3-C4-O5 0°; C3-C4-N6-C7 -140°; N6-C7-C8-C9 -146° | 0.000
2: H11-N1-C2-C3 71°; N1-C2-C3-C4 -68°; C2-C3-C4-O5 4°; C3-C4-N6-C7 141°; N6-C7-C8-C9 33° | 0.006
3: H11-N1-C2-C3 180°; N1-C2-C3-C4 -54°; C2-C3-C4-O5 130°; C3-C4-N6-C7 125°; N6-C7-C8-C9 -148° | 0.017
4: H11-N1-C2-C3 178°; N1-C2-C3-C4 -55°; C2-C3-C4-O5 130°; C3-C4-N6-C7 128°; N6-C7-C8-C9 39° | 0.034
5: H11-N1-C2-C3 177°; N1-C2-C3-C4 -176°; C2-C3-C4-O5 -1°; C3-C4-N6-C7 -138°; N6-C7-C8-C9 147° | 0.064

## CNC(=S)Nc1ccc(N)cc1

1: C1-N2-C3-S4 -2°; N2-C3-N5-C6 -3°; C3-N5-C6-C7 67°; C8-C9-N10-H20 -26° | 0.000
2: C1-N2-C3-S4 -156°; N2-C3-N5-C6 40°; C3-N5-C6-C7 -145°; C8-C9-N10-H20 27° | 0.146
3: C1-N2-C3-S4 177°; N2-C3-N5-C6 179°; C3-N5-C6-C7 55°; C8-C9-N10-H20 -156° | 0.160
4: C1-N2-C3-S4 5°; N2-C3-N5-C6 -175°; C3-N5-C6-C7 123°; C8-C9-N10-H20 -27° | 0.163

## CCCn1ncnc1CC(=O)C/N=C/n1ccc2cnccc21

1: C1-C2-C3-N4 59°; C2-C3-N4-N5 59°; N7-C8-C9-C10 -2°; C8-C9-C10-O11 115°; C9-C10-C12-N13 -23° | 0.000
2: C1-C2-C3-N4 63°; C2-C3-N4-N5 70°; N7-C8-C9-C10 101°; C8-C9-C10-O11 107°; C9-C10-C12-N13 -41° | 0.075
3: C1-C2-C3-N4 -65°; C2-C3-N4-N5 -58°; N7-C8-C9-C10 108°; C8-C9-C10-O11 108°; C9-C10-C12-N13 73° | 0.079
4: C1-C2-C3-N4 -180°; C2-C3-N4-N5 83°; N7-C8-C9-C10 97°; C8-C9-C10-O11 104°; C9-C10-C12-N13 -38° | 0.083